## Dissociation curves, computed (isolated molecules, molecules kept rigid in the shapes that they have in contact, zero with the same shapes far apart, from a machine-learned potential, ±0.004 eV)

### CP(C)CS and COC=O, P···O

| distance (Å) | interaction energy (eV) |
| --- | --- |
| 3.06 | -0.124 |
| 3.26 | -0.172 |
| 3.46 | -0.184 |
| 3.66 | -0.176 |
| 3.86 | -0.160 |
| 4.16 | -0.129 |
| 4.46 | -0.101 |
| 4.96 | -0.065 |
| 5.46 | -0.041 |
| 6.46 | -0.018 |
| 7.46 | -0.010 |
| 9.46 | -0.004 |

### OC1=NNCC1 and CSC, H···S

| distance (Å) | interaction energy (eV) |
| --- | --- |
| 1.84 | -0.174 |
| 2.04 | -0.371 |
| 2.24 | -0.416 |
| 2.44 | -0.391 |
| 2.64 | -0.341 |
| 2.94 | -0.258 |
| 3.24 | -0.188 |
| 3.74 | -0.109 |
| 4.24 | -0.065 |
| 5.24 | -0.026 |
| 6.24 | -0.011 |
| 8.24 | -0.003 |

### BCN(C)C and Clc1ccccc1, B···C

| distance (Å) | interaction energy (eV) |
| --- | --- |
| 2.47 | -0.117 |
| 2.67 | -0.249 |
| 2.87 | -0.279 |
| 3.07 | -0.262 |
| 3.27 | -0.227 |
| 3.57 | -0.171 |
| 3.87 | -0.125 |
| 4.37 | -0.073 |
| 4.87 | -0.043 |
| 5.87 | -0.017 |
| 6.87 | -0.008 |
| 8.87 | -0.002 |

### CC#C[C@@H]1CS1 and Oc1ccccc1, S···H

| distance (Å) | interaction energy (eV) |
| --- | --- |
| 2.04 | -0.168 |
| 2.24 | -0.285 |
| 2.44 | -0.313 |
| 2.64 | -0.298 |
| 2.84 | -0.266 |
| 3.14 | -0.210 |
| 3.44 | -0.160 |
| 3.94 | -0.100 |
| 4.44 | -0.062 |
| 5.44 | -0.025 |
| 6.44 | -0.010 |
| 8.44 | -0.002 |

### FCC#C[SiH3] and CBr, Si···Br

| distance (Å) | interaction energy (eV) |
| --- | --- |
| 3.35 | -0.093 |
| 3.55 | -0.148 |
| 3.75 | -0.160 |
| 3.95 | -0.153 |
| 4.15 | -0.137 |
| 4.45 | -0.110 |
| 4.75 | -0.085 |
| 5.25 | -0.055 |
| 5.75 | -0.036 |
| 6.75 | -0.017 |
| 7.75 | -0.009 |
| 9.75 | -0.003 |

### O/N=C/CBr and N, H···N

| distance (Å) | interaction energy (eV) |
| --- | --- |
| 1.42 | -0.124 |
| 1.62 | -0.378 |
| 1.82 | -0.433 |
| 2.02 | -0.404 |
| 2.22 | -0.347 |
| 2.52 | -0.259 |
| 2.82 | -0.186 |
| 3.32 | -0.108 |
| 3.82 | -0.065 |
| 4.82 | -0.027 |
| 5.82 | -0.012 |
| 7.82 | -0.004 |